Computed bond dissociation enthalpies (gas phase, 298.15 K, ±0.6 kcal/mol)

**c1cnnc(OCC2CCCCC2)c1**

| bond | radicals formed | bond dissociation enthalpy (kcal/mol) |
| --- | --- | --- |
| C-O | [c]1cccnn1 + [O]CC1CCCCC1 | 105.2 |
| C-O | [O]c1cccnn1 + [CH2]C1CCCCC1 | 79.5 |
| C-C | [CH2]Oc1cccnn1 + [CH]1CCCCC1 | 89.3 |
| C-H | [c]1cnnc(OCC2CCCCC2)c1 + [H] (hydrogen atom) | 111.5 |
| C-H | [c]1ccc(OCC2CCCCC2)nn1 + [H] (hydrogen atom) | 109.4 |
| C-H | [CH](Oc1cccnn1)C1CCCCC1 + [H] (hydrogen atom) | 98.1 |
| C-H | c1cnnc(OC[C]2CCCCC2)c1 + [H] (hydrogen atom) | 98.0 |
| C-H | [CH]1CCCCC1COc1cccnn1 + [H] (hydrogen atom) | 99.4 |
| C-H | [CH]1CCCC(COc2cccnn2)C1 + [H] (hydrogen atom) | 99.1 |
| C-H | [CH]1CCC(COc2cccnn2)CC1 + [H] (hydrogen atom) | 99.1 |
| C-H | [c]1ccnnc1OCC1CCCCC1 + [H] (hydrogen atom) | 112.6 |

**c1cnnc(OCc2ccc3cncnc3c2)c1**

| bond | radicals formed | bond dissociation enthalpy (kcal/mol) |
| --- | --- | --- |
| C-O | [c]1cccnn1 + [O]Cc1ccc2cncnc2c1 | 105.2 |
| C-O | [O]c1cccnn1 + [CH2]c1ccc2cncnc2c1 | 65.1 |
| C-C | [CH2]Oc1cccnn1 + [c]1ccc2cncnc2c1 | 101.8 |
| C-H | [c]1cnnc(OCc2ccc3cncnc3c2)c1 + [H] (hydrogen atom) | 111.8 |
| C-H | [c]1ccc(OCc2ccc3cncnc3c2)nn1 + [H] (hydrogen atom) | 109.7 |
| C-H | [CH](Oc1cccnn1)c1ccc2cncnc2c1 + [H] (hydrogen atom) | 84.4 |
| C-H | [c]1cc2cncnc2cc1COc1cccnn1 + [H] (hydrogen atom) | 113.7 |
| C-H | [c]1cc(COc2cccnn2)cc2ncncc12 + [H] (hydrogen atom) | 113.3 |
| C-H | [c]1ncnc2cc(COc3cccnn3)ccc12 + [H] (hydrogen atom) | 105.4 |
| C-H | [c]1ncc2ccc(COc3cccnn3)cc2n1 + [H] (hydrogen atom) | 108.7 |
| C-H | [c]1c(COc2cccnn2)ccc2cncnc12 + [H] (hydrogen atom) | 115.4 |
| C-H | [c]1ccnnc1OCc1ccc2cncnc2c1 + [H] (hydrogen atom) | 113.0 |

**c1cnnnc1**

| bond | radicals formed | bond dissociation enthalpy (kcal/mol) |
| --- | --- | --- |
| C-H | [c]1cnnnc1 + [H] (hydrogen atom) | 111.2 |
| C-H | [c]1ccnnn1 + [H] (hydrogen atom) | 107.3 |

**c1coc(CCc2nnco2)n1**

| bond | radicals formed | bond dissociation enthalpy (kcal/mol) |
| --- | --- | --- |
| C-C | [c]1ncco1 + [CH2]Cc1nnco1 | 113.7 |
| C-C | [CH2]c1ncco1 + [CH2]c1nnco1 | 68.8 |
| C-C | [CH2]Cc1ncco1 + [c]1nnco1 | 117.0 |
| C-H | [c]1coc(CCc2nnco2)n1 + [H] (hydrogen atom) | 119.2 |
| C-H | [c]1cnc(CCc2nnco2)o1 + [H] (hydrogen atom) | 121.5 |
| C-H | [CH](Cc1nnco1)c1ncco1 + [H] (hydrogen atom) | 89.0 |
| C-H | [CH](Cc1ncco1)c1nnco1 + [H] (hydrogen atom) | 90.6 |
| C-H | [c]1nnc(CCc2ncco2)o1 + [H] (hydrogen atom) | 120.8 |

**c1csc(Oc2cccc3ccccc23)c1**

| bond | radicals formed | bond dissociation enthalpy (kcal/mol) |
| --- | --- | --- |
| C-O | [c]1cccs1 + [O]c1cccc2ccccc12 | 75.5 |
| C-O | [O]c1cccs1 + [c]1cccc2ccccc12 | 66.2 |
| C-H | [c]1csc(Oc2cccc3ccccc23)c1 + [H] (hydrogen atom) | 115.3 |
| C-H | [c]1ccc(Oc2cccc3ccccc23)s1 + [H] (hydrogen atom) | 117.2 |
| C-H | [c]1ccc2ccccc2c1Oc1cccs1 + [H] (hydrogen atom) | 114.1 |
| C-H | [c]1cc(Oc2cccs2)c2ccccc2c1 + [H] (hydrogen atom) | 112.7 |
| C-H | [c]1ccc(Oc2cccs2)c2ccccc12 + [H] (hydrogen atom) | 113.9 |
| C-H | [c]1cccc2c(Oc3cccs3)cccc12 + [H] (hydrogen atom) | 113.2 |
| C-H | [c]1ccc2c(Oc3cccs3)cccc2c1 + [H] (hydrogen atom) | 112.7 |
| C-H | [c]1ccc2cccc(Oc3cccs3)c2c1 + [H] (hydrogen atom) | 112.8 |
| C-H | [c]1cccc2cccc(Oc3cccs3)c12 + [H] (hydrogen atom) | 113.8 |
| C-H | [c]1ccsc1Oc1cccc2ccccc12 + [H] (hydrogen atom) | 117.1 |

**c1n[nH]c(COc2nc[nH]n2)n1**

| bond | radicals formed | bond dissociation enthalpy (kcal/mol) |
| --- | --- | --- |
| C-C | [c]1ncn[nH]1 + [CH2]Oc1nc[nH]n1 | 110.9 |
| C-O | [CH2]c1ncn[nH]1 + [O]c1nc[nH]n1 | 60.5 |
| C-O | [O]Cc1ncn[nH]1 + [c]1nc[nH]n1 | 111.6 |
| C-H | [c]1n[nH]c(COc2nc[nH]n2)n1 + [H] (hydrogen atom) | 118.7 |
| N-H | C1=N[N]C(COc2nc[nH]n2)=N1 + [H] (hydrogen atom) | 110.5 |
| C-H | [CH](Oc1nc[nH]n1)c1ncn[nH]1 + [H] (hydrogen atom) | 89.5 |
| C-H | [c]1nc(OCc2ncn[nH]2)n[nH]1 + [H] (hydrogen atom) | 119.1 |
| N-H | C1=NC(OCc2ncn[nH]2)=N[N]1 + [H] (hydrogen atom) | 99.6 |